Calculated forces (±0.9 kJ/mol/Å), one bond to hydrogen stretched or pressed. Atoms in the order of the SMILES, hydrogens last

molecule	bond	relaxed length (Å)	length (Å)	force on H, away from its neighbour (kJ/mol/Å)	energy above the relaxed shape (kJ/mol)
CC#C[C@@H]1C[C@@H]1CN	C1–H10	1.089	1.416	-428.2	95.3